## Proton affinities, computed (isolated molecules, 298.15 K, from a machine-learned potential, ±0.5 kcal/mol)

### CC(=O)Oc1ccncc1O

| ion formed | atom | proton affinity (kcal/mol) |
| --- | --- | --- |
| CC(=O)Oc1cc[nH+]cc1O | N | 225.1 |
| CC(=[OH+])Oc1ccncc1O | O | 192.0 |

### CC(=O)OC1C=CC2=CC=CC21

| ion formed | atom | proton affinity (kcal/mol) |
| --- | --- | --- |
| CC(=O)[OH+]C1C=CC2=CC=CC21 | O | 188.0 |

### 2-hydroxymethylthiophene, OCc1cccs1

| ion formed | atom | proton affinity (kcal/mol) |
| --- | --- | --- |
| [OH2+]Cc1cccs1 | O | 190.3 |

### c1n[nH]c2c1CCNCC2

| ion formed | atom | proton affinity (kcal/mol) |
| --- | --- | --- |
| c1[nH+][nH]c2c1CCNCC2 | N | 223.9 |
| c1n[nH]c2c1CC[NH2+]CC2 | N | 222.7 |

### CC(=O)ON1CCC(CN)C1

| ion formed | atom | proton affinity (kcal/mol) |
| --- | --- | --- |
| CC(=O)ON1CCC(C[NH3+])C1 | N | 235.9 |
| CC(=O)O[NH+]1CCC(CN)C1 | N | 234.6 |
| CC(=[OH+])ON1CCC(CN)C1 | O | 216.1 |

### CC(=O)C=O

| ion formed | atom | proton affinity (kcal/mol) |
| --- | --- | --- |
| CC(=[OH+])C=O | O | 182.2 |
| CC(=O)C=[OH+] | O | 176.7 |

### C#CCC1CCO1

| ion formed | atom | proton affinity (kcal/mol) |
| --- | --- | --- |
| C#CCC1CC[OH+]1 | O | 201.5 |